Conformers, calculated (gas phase, atoms numbered as in the SMILES, hydrogens last, ±0.1 kcal/mol):

C#CCCOC(=S)CCc1ccccc1

| conformer | shape | ΔE (kcal/mol) |
| --- | --- | --- |
| 1 | C2-C3-C4-O5 -180°; C3-C4-O5-C6 167°; C4-O5-C6-S7 6°; O5-C6-C8-C9 93°; C6-C8-C9-C10 -56° | 0.00 |
| 2 | C2-C3-C4-O5 -66°; C3-C4-O5-C6 -169°; C4-O5-C6-S7 -5°; O5-C6-C8-C9 -93°; C6-C8-C9-C10 56° | 0.36 |
| 3 | C2-C3-C4-O5 65°; C3-C4-O5-C6 -178°; C4-O5-C6-S7 -2°; O5-C6-C8-C9 -57°; C6-C8-C9-C10 -59° | 0.68 |
| 4 | C2-C3-C4-O5 -64°; C3-C4-O5-C6 -85°; C4-O5-C6-S7 -2°; O5-C6-C8-C9 -118°; C6-C8-C9-C10 62° | 0.91 |
| 5 | C2-C3-C4-O5 -179°; C3-C4-O5-C6 -178°; C4-O5-C6-S7 -2°; O5-C6-C8-C9 -54°; C6-C8-C9-C10 -57° | 1.47 |

CC(=O)N[C@H]1CN(N(C)C)CCO1

| conformer | shape | ΔE (kcal/mol) |
| --- | --- | --- |
| 1 | C1-C2-N4-C5 178°; C2-N4-C5-C6 147°; C6-N7-N8-C9 -81°; N4 on C5 axial; N8 on N7 equatorial | 0.00 |
| 2 | C1-C2-N4-C5 167°; C2-N4-C5-C6 147°; C6-N7-N8-C9 83°; N4 on C5 equatorial; N8 on N7 equatorial | 0.75 |
| 3 | C1-C2-N4-C5 -17°; C2-N4-C5-C6 165°; C6-N7-N8-C9 83°; N4 on C5 equatorial; N8 on N7 equatorial | 1.22 |
| 4 | C1-C2-N4-C5 -18°; C2-N4-C5-C6 166°; C6-N7-N8-C9 44°; N4 on C5 equatorial; N8 on N7 equatorial | 1.27 |
| 5 | C1-C2-N4-C5 175°; C2-N4-C5-C6 86°; C6-N7-N8-C9 -152°; N4 on C5 equatorial; N8 on N7 equatorial | 1.33 |

CN(/C=C/C1CC1)CO

| conformer | shape | ΔE (kcal/mol) |
| --- | --- | --- |
| 1 | C1-N2-C3-C4 -7°; C3-C4-C5-C6 144°; C1-N2-C8-O9 69°; N2-C8-O9-H22 55° | 0.00 |
| 2 | C1-N2-C3-C4 -148°; C3-C4-C5-C6 -103°; C1-N2-C8-O9 68°; N2-C8-O9-H22 61° | 0.59 |
| 3 | C1-N2-C3-C4 -9°; C3-C4-C5-C6 -32°; C1-N2-C8-O9 -68°; N2-C8-O9-H22 175° | 1.47 |
| 4 | C1-N2-C3-C4 -9°; C3-C4-C5-C6 29°; C1-N2-C8-O9 -67°; N2-C8-O9-H22 171° | 1.65 |
| 5 | C1-N2-C3-C4 143°; C3-C4-C5-C6 -97°; C1-N2-C8-O9 -70°; N2-C8-O9-H22 169° | 3.16 |

N#C[C@H]1CCCCC[C@@H]1S

| conformer | shape | ΔE (kcal/mol) |
| --- | --- | --- |
| 1 | C8-C9-S10-H23 179° | 0.00 |
| 2 | C8-C9-S10-H23 160° | 0.81 |
| 3 | C8-C9-S10-H23 -57° | 0.86 |
| 4 | C8-C9-S10-H23 -58° | 1.12 |
| 5 | C8-C9-S10-H23 -58° | 1.29 |

CC[C@]1(C)OCC[C@H]1C(=O)OC

| conformer | shape | ΔE (kcal/mol) |
| --- | --- | --- |
| 1 | C1-C2-C3-C4 171°; C7-C8-C9-O10 16°; C8-C9-O11-C12 -178° | 0.00 |
| 2 | C1-C2-C3-C4 54°; C7-C8-C9-O10 17°; C8-C9-O11-C12 -177° | 0.06 |
| 3 | C1-C2-C3-C4 57°; C7-C8-C9-O10 16°; C8-C9-O11-C12 -178° | 0.15 |
| 4 | C1-C2-C3-C4 175°; C7-C8-C9-O10 23°; C8-C9-O11-C12 -176° | 0.19 |
| 5 | C1-C2-C3-C4 -62°; C7-C8-C9-O10 26°; C8-C9-O11-C12 -177° | 0.43 |

CC[C@]1(C)OCC[C@@H]1C(=O)OC

| conformer | shape | ΔE (kcal/mol) |
| --- | --- | --- |
| 1 | C1-C2-C3-C4 65°; C7-C8-C9-O10 -16°; C8-C9-O11-C12 178° | 0.00 |
| 2 | C1-C2-C3-C4 173°; C7-C8-C9-O10 -8°; C8-C9-O11-C12 179° | 0.33 |
| 3 | C1-C2-C3-C4 -55°; C7-C8-C9-O10 -28°; C8-C9-O11-C12 177° | 0.76 |
| 4 | C1-C2-C3-C4 63°; C7-C8-C9-O10 164°; C8-C9-O11-C12 -178° | 0.87 |
| 5 | C1-C2-C3-C4 -45°; C7-C8-C9-O10 148°; C8-C9-O11-C12 -178° | 1.75 |